# Reaction thermochemistry (calculated, isolated molecules, 298.15 K, machine-learned potential, ±0.03 eV)

reaction,type,reaction enthalpy (eV),ΔG (eV)
CSCc1ccccn1 + hydrogen peroxide (OO) ⇌ CS(=O)Cc1ccccn1 + water (O),oxidation of the sulfur atom with hydrogen peroxide,-2.319,-2.240
CSCc1ccccn1 + chlorine (ClCl) ⇌ CSCc1ccc(Cl)cn1 + hydrogen chloride (Cl),chlorination of the aromatic ring,-1.233,-1.212
CSCc1ccccn1 + nitric acid (O[N+](=O)[O-]) ⇌ CSCc1cc([N+](=O)[O-])ccn1 + water (O),nitration of the aromatic ring with nitric acid,-1.222,-1.157
CSCc1ccoc1 + chlorine (ClCl) ⇌ CSCc1cocc1Cl + hydrogen chloride (Cl),chlorination of the aromatic ring,-1.137,-1.107
CSCc1ccoc1 + nitric acid (O[N+](=O)[O-]) ⇌ CSCc1cocc1[N+](=O)[O-] + water (O),nitration of the aromatic ring with nitric acid,-1.159,-1.083
CSCc1ccoc1 + chlorine (ClCl) ⇌ CSC(Cl)c1ccoc1 + hydrogen chloride (Cl),chlorination of a saturated carbon,-1.225,-1.188
CSCc1ccoc1 + methane (C) ⇌ dimethyl sulfide (CSC) + Cc1ccoc1,exchange of groups with methane,0.157,0.081
CSc1c[nH]nn1 + chlorine (ClCl) ⇌ CSc1nn[nH]c1Cl + hydrogen chloride (Cl),chlorination of the aromatic ring,-1.068,-1.049
CSc1c[nH]nn1 + chlorine (ClCl) ⇌ ClCSc1c[nH]nn1 + hydrogen chloride (Cl),chlorination of a saturated carbon,-1.175,-1.151
CSc1c[nH]nn1 + nitric acid (O[N+](=O)[O-]) ⇌ CSc1nn[nH]c1[N+](=O)[O-] + water (O),nitration of the aromatic ring with nitric acid,-1.078,-1.007
CSc1c[nH]nn1 + hydrogen peroxide (OO) ⇌ CS(=O)c1c[nH]nn1 + water (O),oxidation of the sulfur atom with hydrogen peroxide,-2.147,-2.083